Isomers of C9H8N2O2 (computed, isolated molecules, 298.15 K, from a machine-learned potential, ±2 kJ/mol):

| isomer | relative enthalpy (kJ/mol) |
| --- | --- |
| Nc1ccc2c(C(=O)O)c[nH]c2c1 | 0 |
| Nc1c[nH]c2cc(C(=O)O)ccc12 | 22 |
| NC(=O)c1ccc2c(O)c[nH]c2c1 | 46 |
| CC(=O)c1cc(-c2ccco2)n[nH]1 | 189 |